Computed geometry (isolated molecules, Å, at the energy minimum)

CSc1cccnc1N, C6H8N2S

17
CSc1cccnc1N C6H8N2S
C 2.4832 -0.9166 0.4124
S 1.5503 0.2743 1.4064
C 0.1376 0.4838 0.3704
C -0.0467 1.6465 -0.3600
C -1.1829 1.7911 -1.1501
C -2.0925 0.7466 -1.1682
N -1.9485 -0.3828 -0.4699
C -0.8587 -0.5153 0.2872
N -0.7158 -1.7062 0.9574
H 3.3638 -1.1867 0.9908
H 2.7891 -0.4612 -0.5253
H 1.8857 -1.8048 0.2236
H 0.7011 2.4255 -0.3046
H -1.3553 2.6832 -1.7321
H -2.9923 0.8127 -1.7660
H -0.1452 -1.6646 1.7865
H -1.5729 -2.2255 1.0417

Rotational constants (GHz): 2.525, 1.137, 0.873

CN[C@H](COc1nc(C#CO)ncc1C(=O)O)S(=O)(=O)[C@H](O)SC, C12H15N3O7S2

39
CN[C@H](COc1nc(C#CO)ncc1C(=O)O)S(=O)(=O)[C@H](O)SC C12H15N3O7S2
C 2.6408 -1.6513 0.9390
N 1.4937 -1.4567 1.8323
C 0.5495 -0.4771 1.3233
C 0.9422 0.9691 1.6069
O 0.0227 1.8856 1.0164
C 0.0407 1.9937 -0.3218
N 1.0456 1.4617 -0.9923
C 1.0386 1.6370 -2.3240
C 2.1167 1.0396 -3.0476
C 3.0137 0.5420 -3.6771
O 4.0147 -0.0232 -4.2939
N 0.1267 2.3116 -3.0247
C -0.8769 2.8307 -2.3129
C -1.0052 2.6887 -0.9396
C -2.2004 3.2912 -0.2692
O -2.7376 4.2612 -0.7353
O -2.6722 2.6980 0.8258
S -1.0446 -0.8112 2.0955
O -0.8663 -0.6660 3.5109
O -2.0599 -0.0382 1.4200
C -1.3581 -2.5657 1.6989
O -0.4997 -3.3897 2.3950
S -1.2686 -2.8655 -0.0902
C -2.8721 -2.2431 -0.6365
H 2.2863 -2.0927 0.0098
H 3.1692 -0.7259 0.7007
H 3.3344 -2.3441 1.4079
H 1.7961 -1.1842 2.7610
H 0.4160 -0.6374 0.2552
H 0.8943 1.1730 2.6746
H 1.9488 1.1408 1.2312
H 3.9482 0.1468 -5.2390
H -1.6326 3.3851 -2.8532
H -2.1978 1.8809 1.0481
H -2.3836 -2.7195 2.0421
H 0.3962 -3.0310 2.2573
H -2.9411 -1.1675 -0.5181
H -3.6711 -2.7371 -0.0882
H -2.9474 -2.5092 -1.6881

Rotational constants (GHz): 0.235, 0.170, 0.127

C#CCN(COCC)c1ccc2c(c1)CCC2, C15H19NO

36
C#CCN(COCC)c1ccc2c(c1)CCC2 C15H19NO
C -0.9453 4.3597 -1.2575
C -1.1253 3.5339 -0.3982
C -1.3537 2.4947 0.6200
N -1.1242 1.1440 0.1583
C -2.1651 0.5480 -0.6382
O -2.6945 -0.6368 -0.0923
C -3.3397 -0.4293 1.1517
C -3.8722 -1.7574 1.6300
C 0.1913 0.6896 -0.0122
C 1.2945 1.5130 0.2505
C 2.5940 1.0298 0.1127
C 2.8058 -0.2756 -0.2987
C 1.7097 -1.0933 -0.5705
C 0.4114 -0.6337 -0.4290
C 2.1772 -2.4570 -1.0116
C 3.6341 -2.4905 -0.5176
C 4.0924 -1.0213 -0.5420
H -0.7794 5.0868 -2.0132
H -0.7237 2.6900 1.4879
H -2.3861 2.5611 0.9633
H -1.7889 0.2647 -1.6208
H -2.9608 1.2906 -0.7559
H -4.1541 0.2953 1.0227
H -2.6284 -0.0140 1.8711
H -4.3653 -1.6418 2.5941
H -3.0569 -2.4695 1.7406
H -4.5889 -2.1610 0.9178
H 1.1535 2.5423 0.5437
H 3.4269 1.6881 0.3234
H -0.4288 -1.2933 -0.5953
H 1.5713 -3.2683 -0.6103
H 2.1371 -2.5269 -2.1023
H 3.6500 -2.8482 0.5129
H 4.2697 -3.1457 -1.1103
H 4.5000 -0.7608 -1.5232
H 4.8625 -0.8070 0.1982

Rotational constants (GHz): 0.603, 0.312, 0.222

C[Si](C)(C)C(=O)C(=O)S(C)(=O)=O, C6H12O4SSi

24
C[Si](C)(C)C(=O)C(=O)S(C)(=O)=O C6H12O4SSi
C 1.3648 -1.0765 -2.7279
Si 0.6299 0.1645 -1.5607
C 1.8601 1.4616 -1.0397
C -0.9329 0.9250 -2.2280
C 0.1714 -0.8576 0.0168
O 0.3878 -2.0449 0.1415
C -0.5022 -0.1291 1.1990
O -0.7691 1.0422 1.1811
S -0.8879 -1.1466 2.6853
C -1.6275 0.0583 3.7421
O -1.8877 -2.0995 2.3104
O 0.3603 -1.5510 3.2573
H 1.6939 -0.5922 -3.6481
H 0.6371 -1.8448 -2.9882
H 2.2233 -1.5733 -2.2765
H 2.7500 1.0102 -0.6004
H 1.4240 2.1442 -0.3110
H 2.1766 2.0469 -1.9046
H -1.3588 1.6317 -1.5167
H -1.6824 0.1646 -2.4495
H -0.7208 1.4612 -3.1544
H -2.5217 0.4526 3.2705
H -1.8790 -0.4909 4.6470
H -0.9095 0.8434 3.9547

Rotational constants (GHz): 1.400, 0.411, 0.381

N#C[C@H](O)CC(=O)Cc1ccncc1, C10H10N2O2

24
N#C[C@H](O)CC(=O)Cc1ccncc1 C10H10N2O2
N -0.6148 3.2897 -3.1475
C -0.9561 2.2172 -2.8824
C -1.3426 0.8324 -2.5185
O -2.7182 0.7166 -2.2794
C -0.4914 0.3595 -1.3407
C -0.7342 1.1678 -0.0827
O -1.7586 1.7985 0.0763
C 0.3508 1.1473 0.9740
C 0.7664 -0.2568 1.3228
C -0.0944 -1.0919 2.0313
C 0.3031 -2.3931 2.3082
N 1.4779 -2.9072 1.9325
C 2.2977 -2.1006 1.2574
C 1.9913 -0.7836 0.9308
H -1.1250 0.2061 -3.3824
H -2.8926 1.2184 -1.4723
H 0.5690 0.3817 -1.5974
H -0.7464 -0.6805 -1.1245
H -0.0296 1.6776 1.8447
H 1.2048 1.7001 0.5763
H -1.0597 -0.7356 2.3666
H -0.3506 -3.0564 2.8592
H 3.2481 -2.5264 0.9629
H 2.7050 -0.1810 0.3848

Rotational constants (GHz): 1.552, 0.340, 0.333